# Tautomers (computed, isolated molecules, 298.15 K, machine-learned potential, ±3 kJ/mol)

tautomer A: tautomer B; ΔH (A to B) (kJ/mol); ΔG (A to B) (kJ/mol)
- COCC(=O)Nc1cccc(C(C)=O)c1: C=C(O)c1cccc(N=C(O)COC)c1; 115.8; 119.6
- COCC(=O)Nc1cccc(C(C)=O)c1: C=C(O)c1cccc(NC(=O)COC)c1; 52.7; 54.2
- COCC(=O)Nc1cccc(C(C)=O)c1: COCC(O)=Nc1cccc(C(C)=O)c1; 61.4; 61.2
- COCC(=O)Nc1cccc(C(C)=O)c1: COC=C(O)Nc1cccc(C(C)=O)c1; 106.7; 105.8
- COCC(=O)Nc1cccc(C)c1: COC=C(O)Nc1cccc(C)c1; 105.5; 105.0
- COCC(=O)Nc1cccc(C)c1: COCC(O)=Nc1cccc(C)c1; 61.9; 64.0
- COCC(=O)Nc1cccc(C2CC2)c1: COCC(O)=Nc1cccc(C2CC2)c1; 61.3; 63.1
- COCC(=O)Nc1cccc(C2CC2)c1: COC=C(O)Nc1cccc(C2CC2)c1; 108.8; 107.1
- COCC(=O)Nc1cccc(CN)c1: COC=C(O)Nc1cccc(CN)c1; 108.3; 108.6
- COCC(=O)Nc1cccc(CN)c1: COCC(O)=Nc1cccc(CN)c1; 62.5; 64.2
- COCC(=O)Nc1cccc(CO)c1: COCC(O)=Nc1cccc(CO)c1; 61.6; 61.3
- COCC(=O)Nc1cccc(CO)c1: COC=C(O)Nc1cccc(CO)c1; 106.2; 106.1
- COCC(=O)Nc1cccc(F)c1: COCC(O)=Nc1cccc(F)c1; 61.0; 62.9
- COCC(=O)Nc1cccc(F)c1: COC=C(O)Nc1cccc(F)c1; 106.0; 105.7
- COCC(=O)Nc1cccc(N)c1: COCC(O)=Nc1cccc(N)c1; 65.0; 65.1
- COCC(=O)Nc1cccc(N)c1: COC=C(O)Nc1cccc(N)c1; 110.6; 110.2
- COCC(=O)Nc1cccc(NC(C)=O)c1: COC=C(O)Nc1cccc(N=C(C)O)c1; 150.3; 152.0
- COCC(=O)Nc1cccc(NC(C)=O)c1: COCC(O)=Nc1cccc(N=C(C)O)c1; 101.0; 107.9
- COCC(=O)Nc1cccc(NC(C)=O)c1: COC=C(O)Nc1cccc(NC(C)=O)c1; 104.9; 104.1
- COCC(=O)Nc1cccc(NC(C)=O)c1: COCC(=O)Nc1cccc(N=C(C)O)c1; 46.2; 48.7